Calculated effects of one substituent (gas phase, 298.15 K, machine-learned potential, ±2 kJ/mol):

Bond dissociation enthalpy:

{"substituent": "isopropyl", "molecule": "CC(C)c1ccc(CN)cc1", "product": "CC(C)c1c[c]c(CN)cc1 + [H]", "bond_dissociation_enthalpy_kj_per_mol": 469.3}
{"substituent": "vinyl", "molecule": "C=Cc1ccc(CN)cc1", "product": "C=Cc1c[c]c(CN)cc1 + [H]", "bond_dissociation_enthalpy_kj_per_mol": 469.7}
{"substituent": "H", "molecule": "aminomethylbenzene, NCc1ccccc1", "product": "NCc1[c]cccc1 + [H]", "bond_dissociation_enthalpy_kj_per_mol": 470.1}
{"substituent": "hydroxy", "molecule": "NCc1ccc(O)cc1", "product": "NCc1[c]cc(O)cc1 + [H]", "bond_dissociation_enthalpy_kj_per_mol": 470.9}
{"substituent": "4-nitrophenyl", "molecule": "NCc1ccc(-c2ccc([N+](=O)[O-])cc2)cc1", "product": "NCc1[c]cc(-c2ccc([N+](=O)[O-])cc2)cc1 + [H]", "bond_dissociation_enthalpy_kj_per_mol": 471.5}

{"substituent": "acetyl", "molecule": "CC(=O)CCCCCCO", "product": "CC(=O)CC[CH]CCCO + [H]", "bond_dissociation_enthalpy_kj_per_mol": 399.0}
{"substituent": "methylsulfonyl", "molecule": "CS(=O)(=O)CCCCCCO", "product": "CS(=O)(=O)CC[CH]CCCO + [H]", "bond_dissociation_enthalpy_kj_per_mol": 404.0}
{"substituent": "aminomethyl", "molecule": "NCCCCCCCO", "product": "NCCC[CH]CCCO + [H]", "bond_dissociation_enthalpy_kj_per_mol": 410.1}
{"substituent": "cyclopropyl", "molecule": "OCCCCCCC1CC1", "product": "OCCC[CH]CCC1CC1 + [H]", "bond_dissociation_enthalpy_kj_per_mol": 413.7}
{"substituent": "ethynyl", "molecule": "C#CCCCCCCO", "product": "C#CCC[CH]CCCO + [H]", "bond_dissociation_enthalpy_kj_per_mol": 414.8}

Proton affinity:

{"substituent": "4-(trifluoromethyl)phenyl", "molecule": "O=C(Cl)Cc1ccc(C(F)(F)F)cc1", "product": "[OH+]=C(Cl)Cc1ccc(C(F)(F)F)cc1", "proton_affinity_kj_per_mol": 757.4}
{"substituent": "silyl", "molecule": "O=C(Cl)C[SiH3]", "product": "[OH+]=C(Cl)C[SiH3]", "proton_affinity_kj_per_mol": 772.0}
{"substituent": "propargyl", "molecule": "C#CCCC(=O)Cl", "product": "C#CCCC(=[OH+])Cl", "proton_affinity_kj_per_mol": 773.7}
{"substituent": "cyclopropyl", "molecule": "O=C(Cl)CC1CC1", "product": "[OH+]=C(Cl)CC1CC1", "proton_affinity_kj_per_mol": 774.0}
{"substituent": "formyl", "molecule": "O=CCC(=O)Cl", "product": "O=CCC(=[OH+])Cl", "proton_affinity_kj_per_mol": 779.2}